A relaxed molecule: calculated positions (Å); atoms in the order of the SMILES, hydrogens last

## FC(F)(F)c1ccc([C@H]2C=C[C@@H](F)C=C2)cc1

Double bonds: C10=C11, C14=C15
Aromatic bonds: C5:C6, C5:C17, C6:C7, C7:C8, C8:C16, C16:C17

Angles: F1–C2–F3 107°, F1–C2–F4 107°, F1–C2–C5 112°, F3–C2–F4 107°, F3–C2–C5 112°, F4–C2–C5 112°, C2–C5–C6 120°, C2–C5–C17 120°, C6–C5–C17 120°, C5–C6–C7 120°, C6–C7–C8 121°, C7–C8–C9 121°, C7–C8–C16 119°, C9–C8–C16 120°, C8–C9–C10 110°, C8–C9–C15 110°, C10–C9–C15 112°, C9–C10–C11 124°, C10–C11–C12 123°, C11–C12–F13 108°, C11–C12–C14 114°, F13–C12–C14 108°, C12–C14–C15 123°, C9–C15–C14 124°, C8–C16–C17 121°, C5–C17–C16 120°

{"atoms": ["F", "C", "F", "F", "C", "C", "C", "C", "C", "C", "C", "C", "F", "C", "C", "C", "C", "H", "H", "H", "H", "H", "H", "H", "H", "H", "H"],
 "positions": [[-1.299, 4.612, 1.926], [-0.588, 4.247, 0.854], [-1.139, 4.866, -0.202], [0.642, 4.752, 0.999], [-0.567, 2.759, 0.677], [-1.665, 2.005, 1.07], [-1.661, 0.629, 0.866], [-0.57, 0.004, 0.27], [-0.554, -1.5, 0.05], [-0.481, -1.809, -1.416], [0.467, -2.565, -1.969], [1.556, -3.208, -1.181], [2.791, -2.777, -1.7], [1.518, -2.879, 0.271], [0.57, -2.124, 0.823], [0.525, 0.774, -0.122], [0.529, 2.146, 0.077], [-2.512, 2.485, 1.539], [-2.514, 0.041, 1.176], [-1.501, -1.888, 0.44], [-1.248, -1.365, -2.04], [0.478, -2.74, -3.036], [1.551, -4.29, -1.33], [2.317, -3.289, 0.877], [0.596, -1.917, 1.886], [1.377, 0.291, -0.582], [1.381, 2.738, -0.222]]}